Calculated vibrations (gas phase, harmonic):

CC(C)(C)[C@]1(NN)CCN[C@H]2N[C@H](OC(F)(F)F)C[C@H]21, C12H23F3N4O

Vibrational wavenumbers, cm⁻¹: 16, 38, 51, 79, 113, 120, 157, 183, 190, 224, 228, 236, 256, 284, 309, 310, 321, 341, 347, 361, 374, 382, 397, 416, 430, 463, 474, 490, 500, 535, 557, 605, 609, 634, 646, 680, 702, 760, 780, 797, 825, 839, 855, 885, 916, 932, 937, 942, 950, 953, 961, 990, 996, 1027, 1028, 1041, 1059, 1066, 1092, 1125, 1138, 1158, 1164, 1177, 1186, 1221, 1236, 1241, 1248, 1259, 1268, 1274, 1277, 1288, 1301, 1314, 1331, 1336, 1362, 1370, 1386, 1390, 1398, 1409, 1424, 1431, 1434, 1455, 1476, 1481, 1488, 1492, 1502, 1506, 1514, 1517, 1519, 1529, 1566, 1674, 2973, 3014, 3032, 3034, 3038, 3073, 3089, 3098, 3102, 3104, 3111, 3113, 3115, 3121, 3126, 3132, 3143, 3174, 3458, 3486, 3538, 3551, 3568
Zero-point energy: 973 kJ/mol
Entropy at 298.15 K (vibrations below 60 cm^-1 counted as 60): 581.5 J/(mol K)
Rotational constants (GHz): 0.619, 0.194, 0.177

CC(C)(C)[C@]1(NN)CCN[C@H]2N[C@H](OC(F)(F)F)C[C@@H]21, C12H23F3N4O

Vibrational wavenumbers, cm⁻¹: 29, 34, 57, 101, 129, 141, 153, 163, 183, 215, 226, 247, 273, 284, 289, 306, 322, 330, 338, 354, 372, 375, 403, 414, 435, 444, 450, 494, 522, 533, 568, 586, 594, 614, 636, 674, 686, 731, 776, 791, 811, 845, 856, 896, 911, 938, 945, 950, 954, 960, 964, 988, 1010, 1029, 1044, 1058, 1063, 1089, 1116, 1135, 1148, 1167, 1171, 1174, 1187, 1206, 1210, 1240, 1246, 1257, 1264, 1270, 1289, 1300, 1312, 1317, 1320, 1349, 1363, 1372, 1390, 1398, 1403, 1409, 1410, 1417, 1436, 1467, 1475, 1482, 1484, 1494, 1498, 1503, 1515, 1519, 1524, 1531, 1532, 1678, 3016, 3019, 3028, 3032, 3039, 3050, 3059, 3076, 3090, 3094, 3099, 3105, 3107, 3123, 3125, 3144, 3150, 3177, 3478, 3495, 3508, 3575, 3579
Zero-point energy: 973 kJ/mol
Entropy at 298.15 K (vibrations below 60 cm^-1 counted as 60): 579.4 J/(mol K)
Rotational constants (GHz): 0.570, 0.211, 0.192

CC(C)(C)[C@]1(NN)OCC[C@H]2CNCC[C@@H]21, C12H25N3O

Vibrational wavenumbers, cm⁻¹: 70, 84, 119, 139, 172, 200, 212, 225, 234, 252, 271, 305, 310, 326, 334, 344, 366, 375, 387, 401, 430, 437, 449, 477, 501, 555, 558, 596, 651, 726, 807, 819, 830, 850, 882, 904, 930, 946, 952, 958, 962, 964, 989, 1004, 1020, 1040, 1050, 1066, 1073, 1098, 1126, 1129, 1150, 1158, 1180, 1187, 1199, 1214, 1248, 1256, 1261, 1270, 1282, 1302, 1313, 1318, 1324, 1336, 1358, 1364, 1377, 1397, 1403, 1409, 1410, 1413, 1427, 1435, 1481, 1484, 1488, 1491, 1494, 1496, 1501, 1508, 1513, 1514, 1523, 1527, 1538, 1659, 2914, 2934, 3015, 3026, 3033, 3036, 3041, 3044, 3047, 3063, 3076, 3081, 3090, 3094, 3100, 3106, 3108, 3114, 3129, 3147, 3160, 3461, 3502, 3536, 3585
Zero-point energy: 990 kJ/mol
Entropy at 298.15 K (vibrations below 60 cm^-1 counted as 60): 509.6 J/(mol K)
Rotational constants (GHz): 0.741, 0.455, 0.420